**Electron affinities of radicals, computed (isolated molecules, 298.15 K, from a machine-learned potential, ±0.6 kcal/mol)**

radical: anion; electron affinity (kcal/mol)
- [NH]S(=O)(=O)C1COC(O)(O)N1: [NH-]S(=O)(=O)C1COC(O)(O)N1; 87.3
- NS(=O)(=O)[C]1COC(O)(O)N1: NS(=O)(=O)[C-]1COC(O)(O)N1; 49.7
- NS(=O)(=O)C1COC([O])(O)N1: NS(=O)(=O)C1COC([O-])(O)N1; 88.5
- NS(=O)(=O)C1COC(O)(O)[N]1: NS(=O)(=O)C1COC(O)(O)[N-]1; 66.4
- [NH]S(=O)(=O)C1COCN1: [NH-]S(=O)(=O)C1COCN1; 81.8
- NS(=O)(=O)[C]1COCN1: NS(=O)(=O)[C-]1COCN1; 42.0
- [NH]S(=O)(=O)C1CSCN1: [NH-]S(=O)(=O)C1CSCN1; 84.8
- NS(=O)(=O)[C]1CSCN1: NS(=O)(=O)[C-]1CSCN1; 42.5
- NS(=O)(=O)C1CSC[N]1: NS(=O)(=O)C1CSC[N-]1; 55.5
- [NH]S(=O)(=O)C1Cc2ncoc2S1: [NH-]S(=O)(=O)C1Cc2ncoc2S1; 87.0
- NS(=O)(=O)[C]1Cc2ncoc2S1: NS(=O)(=O)[C-]1Cc2ncoc2S1; 50.2
- [NH]S(=O)(=O)C1Cc2nonc2CC1F: [NH-]S(=O)(=O)C1Cc2nonc2CC1F; 93.6
- NS(=O)(=O)[C]1Cc2nonc2CC1F: NS(=O)(=O)[C-]1Cc2nonc2CC1F; 69.4
- [NH]S(=O)(=O)C1NCCS1: [NH-]S(=O)(=O)C1NCCS1; 82.9
- NS(=O)(=O)[C]1NCCS1: NS(=O)(=O)[C-]1NCCS1; 37.9
- NS(=O)(=O)C1[N]CCS1: NS(=O)(=O)C1[N-]CCS1; 54.3
- [NH]S(=O)(=O)C1NCNC2CNCCCCC21: [NH-]S(=O)(=O)C1NCNC2CNCCCCC21; 77.0
- NS(=O)(=O)[C]1NCNC2CNCCCCC12: NS(=O)(=O)[C-]1NCNC2CNCCCCC12; 33.3
- NS(=O)(=O)C1NC[N]C2CNCCCCC21: NS(=O)(=O)C1NC[N-]C2CNCCCCC21; 44.0
- NS(=O)(=O)C1NCNC2C[N]CCCCC21: NS(=O)(=O)C1NCNC2C[N-]CCCCC21; 29.1
- [NH]S(=O)(=O)C1OCC(Nc2ccc3ccccc3c2)O1: [NH-]S(=O)(=O)C1OCC(Nc2ccc3ccccc3c2)O1; 86.7
- NS(=O)(=O)[C]1OCC(Nc2ccc3ccccc3c2)O1: NS(=O)(=O)[C-]1OCC(Nc2ccc3ccccc3c2)O1; 45.9
- NS(=O)(=O)C1OCC([N]c2ccc3ccccc3c2)O1: NS(=O)(=O)C1OCC([N-]c2ccc3ccccc3c2)O1; 64.2
- [NH]S(=O)(=O)C1SC(OCc2ncccn2)C1C(=O)F: [NH-]S(=O)(=O)C1SC(OCc2ncccn2)C1C(=O)F; 84.9
- NS(=O)(=O)[C]1SC(OCc2ncccn2)C1C(=O)F: NS(=O)(=O)[C-]1SC(OCc2ncccn2)C1C(=O)F; 49.4
- NS(=O)(=O)C1SC(OCc2ncccn2)[C]1C(=O)F: NS(=O)(=O)C1SC(OCc2ncccn2)[C-]1C(=O)F; 74.6
- [NH]S(=O)(=O)C=Cc1ccc2ncc(Cl)nc2c1: [NH-]S(=O)(=O)C=Cc1ccc2ncc(Cl)nc2c1; 84.2
- [NH]S(=O)(=O)C=Cc1ccnc(C(F)(F)F)n1: [NH-]S(=O)(=O)C=Cc1ccnc(C(F)(F)F)n1; 86.9